Proton affinities, calculated (isolated molecules, 298.15 K, from a machine-learned potential, ±2 kJ/mol)

**FC(F)(F)c1nc(Cl)cs1**

ion formed: atom; proton affinity (kJ/mol)
FC(F)(F)c1[nH+]c(Cl)cs1: N; 837

**N#CCn1ccc(=O)cc1**

[NH+]#CCn1ccc(=O)cc1: N; 745

**COc1ccc(S)cn1**

COc1ccc(S)c[nH+]1: N; 924
COc1ccc([SH2+])cn1: S; 787
C[OH+]c1ccc(S)cn1: O; 776

**C=CN1CC(Cl)CC1=O**

C=CN1CC(Cl)CC1=[OH+]: O; 874